## Conformers (calculated, isolated molecules, atoms numbered as in the SMILES, hydrogens last, from a machine-learned potential, ±0.1 kcal/mol)

### CS(=O)(=O)CC1CN(CCO)C1

{"conformer": "1", "shape": "C1-S2-C5-C6 180°; S2-C5-C6-C7 172°; C7-N8-C9-C10 176°; N8-C9-C10-O11 -58°; C9-C10-O11-H25 41°; hydrogen bond O11-H···N8 2.27 Å", "energy_above_the_lowest_kcal_per_mol": 0.00}
{"conformer": "2", "shape": "C1-S2-C5-C6 -179°; S2-C5-C6-C7 -172°; C7-N8-C9-C10 -76°; N8-C9-C10-O11 -57°; C9-C10-O11-H25 38°; hydrogen bond O11-H···N8 2.24 Å", "energy_above_the_lowest_kcal_per_mol": 0.01}
{"conformer": "3", "shape": "C1-S2-C5-C6 66°; S2-C5-C6-C7 67°; C7-N8-C9-C10 -78°; N8-C9-C10-O11 -57°; C9-C10-O11-H25 39°; hydrogen bond O11-H···N8 2.25 Å", "energy_above_the_lowest_kcal_per_mol": 0.07}
{"conformer": "4", "shape": "C1-S2-C5-C6 -64°; S2-C5-C6-C7 -167°; C7-N8-C9-C10 -76°; N8-C9-C10-O11 -57°; C9-C10-O11-H25 37°; hydrogen bond O11-H···N8 2.24 Å", "energy_above_the_lowest_kcal_per_mol": 0.08}
{"conformer": "5", "shape": "C1-S2-C5-C6 69°; S2-C5-C6-C7 174°; C7-N8-C9-C10 78°; N8-C9-C10-O11 58°; C9-C10-O11-H25 -39°; hydrogen bond O11-H···N8 2.27 Å", "energy_above_the_lowest_kcal_per_mol": 0.87}

### N#C[C@@](N)(CBr)c1ccc([N+](=O)[O-])cc1

{"conformer": "1", "shape": "C2-C3-N4-H16 -57°; C2-C3-C5-Br6 -62°; C2-C3-C7-C8 161°; C9-C10-N11-O12 -179°", "energy_above_the_lowest_kcal_per_mol": 0.00}
{"conformer": "2", "shape": "C2-C3-N4-H16 -67°; C2-C3-C5-Br6 59°; C2-C3-C7-C8 166°; C9-C10-N11-O12 -178°", "energy_above_the_lowest_kcal_per_mol": 1.28}
{"conformer": "3", "shape": "C2-C3-N4-H16 -59°; C2-C3-C5-Br6 180°; C2-C3-C7-C8 149°; C9-C10-N11-O12 -2°", "energy_above_the_lowest_kcal_per_mol": 2.25}
{"conformer": "4", "shape": "C2-C3-N4-H16 170°; C2-C3-C5-Br6 -179°; C2-C3-C7-C8 139°; C9-C10-N11-O12 178°", "energy_above_the_lowest_kcal_per_mol": 2.66}

### C#CC/C=C/C(=O)CC#C

{"conformer": "1", "shape": "C2-C3-C4-C5 1°; C4-C5-C6-O7 1°; C5-C6-C8-C9 50°", "energy_above_the_lowest_kcal_per_mol": 0.00}
{"conformer": "2", "shape": "C2-C3-C4-C5 0°; C4-C5-C6-O7 -178°; C5-C6-C8-C9 67°", "energy_above_the_lowest_kcal_per_mol": 0.36}
{"conformer": "3", "shape": "C2-C3-C4-C5 0°; C4-C5-C6-O7 0°; C5-C6-C8-C9 179°", "energy_above_the_lowest_kcal_per_mol": 0.83}
{"conformer": "4", "shape": "C2-C3-C4-C5 124°; C4-C5-C6-O7 -3°; C5-C6-C8-C9 48°", "energy_above_the_lowest_kcal_per_mol": 1.07}
{"conformer": "5", "shape": "C2-C3-C4-C5 -125°; C4-C5-C6-O7 1°; C5-C6-C8-C9 49°", "energy_above_the_lowest_kcal_per_mol": 1.15}

### C#CC/C=C\C(=O)CC#C

{"conformer": "1", "shape": "C2-C3-C4-C5 -179°; C4-C5-C6-O7 -1°; C5-C6-C8-C9 47°", "energy_above_the_lowest_kcal_per_mol": 0.00}
{"conformer": "2", "shape": "C2-C3-C4-C5 166°; C4-C5-C6-O7 9°; C5-C6-C8-C9 44°", "energy_above_the_lowest_kcal_per_mol": 0.05}